Calculated positions (Å), relaxed molecules. Atoms in the order of the SMILES, hydrogens last

# S=C(CS)OCS

Double bond: S1=C2

13
S=C(CS)OCS
S 1.410 -0.703 -0.981
C 0.024 0.014 -0.502
C -1.086 0.369 -1.445
S -2.344 -0.941 -1.474
O -0.312 0.335 0.742
C 0.592 0.001 1.802
S 1.893 1.209 2.051
H -1.600 1.260 -1.090
H -0.696 0.533 -2.443
H -1.552 -1.863 -2.033
H 1.014 -0.983 1.615
H -0.020 0.003 2.697
H 2.674 0.765 1.060

# CC[C@H](N)CCC(C)=O

Double bond: C7=O9

C3 [C@H]: H15, N4, C5 anticlockwise seen from C2

24
CC[C@H](N)CCC(C)=O
C 2.426 -1.444 -1.697
C 2.088 -0.269 -0.791
C 0.590 -0.094 -0.548
N -0.196 0.149 -1.761
C 0.340 1.047 0.434
C -1.111 1.157 0.864
C -1.554 0.044 1.788
C -3.034 -0.051 2.051
O -0.768 -0.730 2.291
H 2.029 -2.374 -1.288
H 2.014 -1.313 -2.697
H 3.503 -1.560 -1.802
H 2.483 0.658 -1.220
H 2.580 -0.402 0.175
H 0.208 -1.016 -0.104
H -0.158 -0.653 -2.375
H 0.205 0.925 -2.277
H 0.649 1.984 -0.040
H 0.970 0.902 1.311
H -1.292 2.094 1.398
H -1.768 1.167 -0.008
H -3.533 -0.385 1.139
H -3.228 -0.759 2.851
H -3.444 0.927 2.301

# C/C(=C/B(O)O)CCO

Double bond: C2=C3

C2=C3 Z: C7 and B4 on the same side

20
C/C(=C/B(O)O)CCO
C -0.556 1.307 1.700
C 0.092 0.465 0.639
C 0.688 -0.709 0.920
B 1.476 -1.644 -0.073
O 2.631 -2.250 0.339
O 1.095 -1.923 -1.341
C 0.003 1.020 -0.758
C -1.326 0.652 -1.415
O -1.495 -0.760 -1.507
H -0.027 2.255 1.805
H -0.562 0.803 2.664
H -1.586 1.554 1.432
H 0.683 -0.997 1.971
H 2.887 -1.991 1.223
H 0.229 -1.558 -1.570
H 0.079 2.109 -0.731
H 0.814 0.645 -1.380
H -2.164 1.092 -0.870
H -1.355 1.021 -2.437
H -1.611 -1.093 -0.612

# O=[N+]([O-])[C@H]1N[C@@H]1O

Double bond: O1=N2

11
O=[N+]([O-])[C@H]1N[C@@H]1O
O -0.121 -1.333 2.267
N -0.399 -1.148 1.096
O -1.339 -1.649 0.493
C 0.464 -0.220 0.351
N 0.409 -0.282 -1.096
C -0.242 0.822 -0.442
O 0.290 2.073 -0.635
H 1.409 -0.068 0.846
H -0.262 -0.988 -1.384
H -1.321 0.833 -0.376
H 1.113 1.962 -1.120

# C=C[C@H](CO)OC/C=C\P(C)C

Double bonds: C1=C2, C8=C9

C3 [C@H]: H16, C4, O6 anticlockwise seen from C2
C8=C9 Z: C7 and P10 on the same side

29
C=C[C@H](CO)OC/C=C\P(C)C
C 2.920 0.787 1.880
C 2.789 0.195 0.695
C 2.325 -1.217 0.516
C 3.392 -2.082 -0.129
O 2.933 -3.402 -0.325
O 1.208 -1.288 -0.364
C 0.009 -0.815 0.235
C -1.077 -0.912 -0.783
C -2.027 0.004 -0.999
P -2.185 1.576 -0.099
C -2.673 2.648 -1.508
C -3.855 1.304 0.627
H 2.677 0.265 2.796
H 3.273 1.805 1.966
H 3.022 0.732 -0.218
H 2.051 -1.651 1.486
H 3.691 -1.623 -1.078
H 4.263 -2.134 0.520
H 2.083 -3.322 -0.765
H -0.228 -1.446 1.102
H 0.126 0.211 0.589
H -1.074 -1.827 -1.367
H -2.778 -0.208 -1.759
H -3.478 2.206 -2.095
H -1.812 2.817 -2.155
H -3.004 3.613 -1.125
H -3.792 0.564 1.422
H -4.570 0.962 -0.123
H -4.212 2.240 1.057

# COCC(=C=O)CC=O

Double bonds: C4=C5, C5=O6, C8=O9

17
COCC(=C=O)CC=O
C -1.790 -0.858 0.778
O -0.949 0.124 1.356
C 0.408 -0.262 1.357
C 1.039 -0.172 -0.009
C 1.430 -1.274 -0.613
O 1.804 -2.254 -1.114
C 1.049 1.153 -0.712
C -0.169 1.420 -1.570
O -0.882 0.562 -2.024
H -2.805 -0.479 0.839
H -1.533 -1.035 -0.268
H -1.721 -1.797 1.337
H 0.906 0.441 2.026
H 0.523 -1.270 1.766
H 1.915 1.265 -1.373
H 1.127 1.952 0.027
H -0.352 2.485 -1.803